# Computed effects of one substituent (isolated molecules, 298.15 K, machine-learned potential, ±0.02 eV)

## Bond dissociation enthalpy

substituent	molecule	product	bond dissociation enthalpy (eV)
bromo	O=[N+]([O-])CCCBr	[CH2][N+](=O)[O-] + [CH2]CBr	3.819
methylsulfonyl	CS(=O)(=O)CCC[N+](=O)[O-]	[CH2]CS(C)(=O)=O + [CH2][N+](=O)[O-]	3.869
nitro	O=[N+]([O-])CCC[N+](=O)[O-]	[CH2][N+](=O)[O-] + [CH2]C[N+](=O)[O-]	3.873
methylthio	CSCCC[N+](=O)[O-]	[CH2]CSC + [CH2][N+](=O)[O-]	3.891
chloro	O=[N+]([O-])CCCCl	[CH2][N+](=O)[O-] + [CH2]CCl	3.914
trifluoromethyl	O=[N+]([O-])CCCC(F)(F)F	[CH2][N+](=O)[O-] + [CH2]CC(F)(F)F	3.916
mercapto	O=[N+]([O-])CCCS	[CH2][N+](=O)[O-] + [CH2]CS	3.920
tert-butyl	CC(C)(C)CCC[N+](=O)[O-]	[CH2]CC(C)(C)C + [CH2][N+](=O)[O-]	3.927
cyano	N#CCCC[N+](=O)[O-]	[CH2]CC#N + [CH2][N+](=O)[O-]	3.927
H	CCC[N+](=O)[O-]	[CH2]C + [CH2][N+](=O)[O-]	3.929
isopropyl	CC(C)CCC[N+](=O)[O-]	[CH2]CC(C)C + [CH2][N+](=O)[O-]	3.944
methyl	CCCC[N+](=O)[O-]	[CH2]CC + [CH2][N+](=O)[O-]	3.946
ethyl	CCCCC[N+](=O)[O-]	[CH2]CCC + [CH2][N+](=O)[O-]	3.946
fluoromethyl	O=[N+]([O-])CCCCF	[CH2][N+](=O)[O-] + [CH2]CCF	3.947
cyanomethyl	N#CCCCC[N+](=O)[O-]	[CH2]CCC#N + [CH2][N+](=O)[O-]	3.953
formyl	O=CCCC[N+](=O)[O-]	[CH2]CC=O + [CH2][N+](=O)[O-]	3.954
dimethylamino	CN(C)CCC[N+](=O)[O-]	[CH2]CN(C)C + [CH2][N+](=O)[O-]	3.958
carboxy	O=C(O)CCC[N+](=O)[O-]	[CH2]CC(=O)O + [CH2][N+](=O)[O-]	3.959
2-hydroxyethyl	O=[N+]([O-])CCCCCO	[CH2][N+](=O)[O-] + [CH2]CCCO	3.960
fluoro	O=[N+]([O-])CCCF	[CH2][N+](=O)[O-] + [CH2]CF	3.961
benzyl	O=[N+]([O-])CCCCc1ccccc1	[CH2][N+](=O)[O-] + [CH2]CCc1ccccc1	3.962
cyclopropyl	O=[N+]([O-])CCCC1CC1	[CH2][N+](=O)[O-] + [CH2]CC1CC1	3.964
propargyl	C#CCCCC[N+](=O)[O-]	C#CCC[CH2] + [CH2][N+](=O)[O-]	3.968
vinyl	C=CCCC[N+](=O)[O-]	[CH2]CC=C + [CH2][N+](=O)[O-]	3.971
2-oxopropyl	CC(=O)CCCC[N+](=O)[O-]	[CH2]CCC(C)=O + [CH2][N+](=O)[O-]	3.973
hydroxy	O=[N+]([O-])CCCO	[CH2][N+](=O)[O-] + [CH2]CO	3.974
methoxycarbonyl	COC(=O)CCC[N+](=O)[O-]	[CH2]CC(=O)OC + [CH2][N+](=O)[O-]	3.976
aminomethyl	NCCCC[N+](=O)[O-]	[CH2]CCN + [CH2][N+](=O)[O-]	3.976
ethynyl	C#CCCC[N+](=O)[O-]	C#CC[CH2] + [CH2][N+](=O)[O-]	3.980
hydroxymethyl	O=[N+]([O-])CCCCO	[CH2][N+](=O)[O-] + [CH2]CCO	3.988
propynyl	CC#CCCC[N+](=O)[O-]	[CH2]CC#CC + [CH2][N+](=O)[O-]	3.995
amino	NCCC[N+](=O)[O-]	[CH2]CN + [CH2][N+](=O)[O-]	3.996
acetoxy	CC(=O)OCCC[N+](=O)[O-]	[CH2]COC(C)=O + [CH2][N+](=O)[O-]	3.997
acetyl	CC(=O)CCC[N+](=O)[O-]	[CH2]CC(C)=O + [CH2][N+](=O)[O-]	3.997
methoxy	COCCC[N+](=O)[O-]	[CH2]COC + [CH2][N+](=O)[O-]	4.001
phenyl	O=[N+]([O-])CCCc1ccccc1	[CH2][N+](=O)[O-] + [CH2]Cc1ccccc1	4.001
carbamoyl	NC(=O)CCC[N+](=O)[O-]	[CH2]CC(N)=O + [CH2][N+](=O)[O-]	4.006
acetamido	CC(=O)NCCC[N+](=O)[O-]	[CH2]CNC(C)=O + [CH2][N+](=O)[O-]	4.039

substituent	molecule	product	bond dissociation enthalpy (eV)
methylthio	CCc1ccc(SC)[nH]1	CCc1[c]cc(SC)[nH]1 + [H]	5.065
dimethylamino	CCc1ccc(N(C)C)[nH]1	CCc1[c]cc(N(C)C)[nH]1 + [H]	5.146
amino	CCc1ccc(N)[nH]1	CCc1[c]cc(N)[nH]1 + [H]	5.150
cyclopropyl	CCc1ccc(C2CC2)[nH]1	CCc1[c]cc(C2CC2)[nH]1 + [H]	5.157
tert-butyl	CCc1ccc(C(C)(C)C)[nH]1	CCc1[c]cc(C(C)(C)C)[nH]1 + [H]	5.159
methoxy	CCc1ccc(OC)[nH]1	CCc1[c]cc(OC)[nH]1 + [H]	5.163
aminomethyl	CCc1ccc(CN)[nH]1	CCc1[c]cc(CN)[nH]1 + [H]	5.163
isopropyl	CCc1ccc(C(C)C)[nH]1	CCc1[c]cc(C(C)C)[nH]1 + [H]	5.163
ethyl	CCc1ccc(CC)[nH]1	CCc1[c]cc(CC)[nH]1 + [H]	5.164
mercapto	CCc1ccc(S)[nH]1	CCc1[c]cc(S)[nH]1 + [H]	5.165
benzyl	CCc1ccc(Cc2ccccc2)[nH]1	CCc1[c]cc(Cc2ccccc2)[nH]1 + [H]	5.165
methyl	CCc1ccc(C)[nH]1	CCc1[c]cc(C)[nH]1 + [H]	5.165
hydroxy	CCc1ccc(O)[nH]1	CCc1[c]cc(O)[nH]1 + [H]	5.166
phenyl	CCc1ccc(-c2ccccc2)[nH]1	CCc1[c]cc(-c2ccccc2)[nH]1 + [H]	5.167
H	CCc1ccc[nH]1	CCc1[c]cc[nH]1 + [H]	5.169
carbamoyl	CCc1ccc(C(N)=O)[nH]1	CCc1[c]cc(C(N)=O)[nH]1 + [H]	5.169
bromo	CCc1ccc(Br)[nH]1	CCc1[c]cc(Br)[nH]1 + [H]	5.171
hydroxymethyl	CCc1ccc(CO)[nH]1	CCc1[c]cc(CO)[nH]1 + [H]	5.173
methoxycarbonyl	CCc1ccc(C(=O)OC)[nH]1	CCc1[c]cc(C(=O)OC)[nH]1 + [H]	5.174
acetoxy	CCc1ccc(OC(C)=O)[nH]1	CCc1[c]cc(OC(C)=O)[nH]1 + [H]	5.174
acetyl	CCc1ccc(C(C)=O)[nH]1	CCc1[c]cc(C(C)=O)[nH]1 + [H]	5.174
fluoro	CCc1ccc(F)[nH]1	CCc1[c]cc(F)[nH]1 + [H]	5.175
chloro	CCc1ccc(Cl)[nH]1	CCc1[c]cc(Cl)[nH]1 + [H]	5.175
acetamido	CCc1ccc(NC(C)=O)[nH]1	CCc1[c]cc(NC(C)=O)[nH]1 + [H]	5.176
vinyl	C=Cc1ccc(CC)[nH]1	C=Cc1c[c]c(CC)[nH]1 + [H]	5.178
methylsulfonyl	CCc1ccc(S(C)(=O)=O)[nH]1	CCc1[c]cc(S(C)(=O)=O)[nH]1 + [H]	5.180
ethynyl	C#Cc1ccc(CC)[nH]1	C#Cc1c[c]c(CC)[nH]1 + [H]	5.181
formyl	CCc1ccc(C=O)[nH]1	CCc1[c]cc(C=O)[nH]1 + [H]	5.182
carboxy	CCc1ccc(C(=O)O)[nH]1	CCc1[c]cc(C(=O)O)[nH]1 + [H]	5.183
nitro	CCc1ccc([N+](=O)[O-])[nH]1	CCc1[c]cc([N+](=O)[O-])[nH]1 + [H]	5.199
trifluoromethyl	CCc1ccc(C(F)(F)F)[nH]1	CCc1[c]cc(C(F)(F)F)[nH]1 + [H]	5.200
cyano	CCc1ccc(C#N)[nH]1	CCc1[c]cc(C#N)[nH]1 + [H]	5.202

## Hydrogenation of the C#C bond to C=C with [H][H]

substituent	molecule	product	reaction enthalpy (eV)
cyano	COCC#CCC#N	COCC=CCC#N	-1.949
nitro	COCC#CC[N+](=O)[O-]	COCC=CC[N+](=O)[O-]	-1.916
fluoro	COCC#CCF	COCC=CCF	-1.886
acetoxy	COCC#CCOC(C)=O	COCC=CCOC(C)=O	-1.861
hydroxy	COCC#CCO	COCC=CCO	-1.834
methylthio	COCC#CCSC	COCC=CCSC	-1.827
acetyl	COCC#CCC(C)=O	COCC=CCC(C)=O	-1.784
vinyl	C=CCC#CCOC	C=CCC=CCOC	-1.752
benzyl	COCC#CCCc1ccccc1	COCC=CCCc1ccccc1	-1.748
methyl	CCC#CCOC	CCC=CCOC	-1.747
2-oxopropyl	COCC#CCCC(C)=O	COCC=CCCC(C)=O	-1.742
H	CC#CCOC	CC=CCOC	-1.739
ethyl	CCCC#CCOC	CCCC=CCOC	-1.736
cyclobutyl	COCC#CCC1CCC1	COCC=CCC1CCC1	-1.736
trimethylsilyl	COCC#CC[Si](C)(C)C	COCC=CC[Si](C)(C)C	-1.679